## Bond strengths, calculated (isolated molecules, 298.15 K, machine-learned potential, ±0.5 kcal/mol)

### C#Cc1nc(CO)cs1

bond	radicals formed	bond dissociation enthalpy (kcal/mol)
C-C	[C]#C + OCc1cs[c]n1	137.0
C-H	[C]#Cc1nc(CO)cs1 + hydrogen atom, [H]	130.4
C-H	C#Cc1nc(CO)[c]s1 + hydrogen atom, [H]	118.6
O-H	C#Cc1nc(C[O])cs1 + hydrogen atom, [H]	105.4
C-C	C#Cc1n[c]cs1 + [CH2]O	103.1
C-O	C#Cc1nc([CH2])cs1 + hydroxyl radical, [OH]	82.8
C-H	C#Cc1nc([CH]O)cs1 + hydrogen atom, [H]	82.0

### CSC1CCCC(C)O1

bond	radicals formed	bond dissociation enthalpy (kcal/mol)
C-H	[CH2]C1CCCC(SC)O1 + hydrogen atom, [H]	102.9
C-H	CSC1CC[CH]C(C)O1 + hydrogen atom, [H]	100.4
C-H	CSC1C[CH]CC(C)O1 + hydrogen atom, [H]	99.1
C-H	CSC1[CH]CCC(C)O1 + hydrogen atom, [H]	98.8
C-H	CSC1CCC[C](C)O1 + hydrogen atom, [H]	95.6
C-H	[CH2]SC1CCCC(C)O1 + hydrogen atom, [H]	94.1
C-H	CS[C]1CCCC(C)O1 + hydrogen atom, [H]	92.2
C-C	CSC1CCC[CH]O1 + methyl radical, [CH3]	89.5
C-S	methyl radical, [CH3] + CC1CCCC([S])O1	74.6
C-S	C[S] + CC1CCC[CH]O1	71.6

### COCCC(=O)C(O)CCO

bond	radicals formed	bond dissociation enthalpy (kcal/mol)
O-H	COCCC(=O)C([O])CCO + hydrogen atom, [H]	107.6
O-H	COCCC(=O)C(O)CC[O] + hydrogen atom, [H]	105.0
C-H	COCCC(=O)C(O)[CH]CO + hydrogen atom, [H]	97.8
C-H	[CH2]OCCC(=O)C(O)CCO + hydrogen atom, [H]	95.8
C-H	COCCC(=O)C(O)C[CH]O + hydrogen atom, [H]	95.7
C-O	[CH2]CC(O)C(=O)CCOC + hydroxyl radical, [OH]	94.7
C-H	CO[CH]CC(=O)C(O)CCO + hydrogen atom, [H]	94.6
C-H	COC[CH]C(=O)C(O)CCO + hydrogen atom, [H]	92.9
C-O	COCCC(=O)[CH]CCO + hydroxyl radical, [OH]	89.0
C-C	[CH2]C(O)C(=O)CCOC + [CH2]O	88.0
C-C	[CH2]COC + O=[C]C(O)CCO	87.0
C-O	methoxy radical, C[O] + [CH2]CC(=O)C(O)CCO	85.1
C-O	methyl radical, [CH3] + [O]CCC(=O)C(O)CCO	83.1
C-C	[CH2]OC + [CH2]C(=O)C(O)CCO	81.0
C-C	COCC[C]=O + O[CH]CCO	80.3
C-H	COCCC(=O)[C](O)CCO + hydrogen atom, [H]	78.8
C-C	COCCC(=O)[CH]O + [CH2]CO	72.6

### CC(C)(C)c1nc(C2CC2)co1

bond	radicals formed	bond dissociation enthalpy (kcal/mol)
C-H	CC(C)(C)c1nc(C2CC2)[c]o1 + hydrogen atom, [H]	121.2
C-C	CC(C)(C)c1n[c]co1 + [CH]1CC1	121.0
C-H	CC(C)(C)c1nc(C2[CH]C2)co1 + hydrogen atom, [H]	110.4
C-C	tert-butyl radical, C[C](C)C + [c]1nc(C2CC2)co1	109.7
C-H	[CH2]C(C)(C)c1nc(C2CC2)co1 + hydrogen atom, [H]	103.1
C-H	CC(C)(C)c1nc([C]2CC2)co1 + hydrogen atom, [H]	100.7
C-C	methyl radical, [CH3] + C[C](C)c1nc(C2CC2)co1	74.4

### C=C(C)C1C=CC(SC)C=C1

bond	radicals formed	bond dissociation enthalpy (kcal/mol)
C-H	[CH]=C(C)C1C=CC(SC)C=C1 + hydrogen atom, [H]	112.0
C-H	C=C(C)C1C=[C]C(SC)C=C1 + hydrogen atom, [H]	111.0
C-H	C=C(C)C1[C]=CC(SC)C=C1 + hydrogen atom, [H]	110.2
C-C	C=[C]C1C=CC(SC)C=C1 + methyl radical, [CH3]	100.4
C-H	[CH2]SC1C=CC(C(=C)C)C=C1 + hydrogen atom, [H]	94.7
C-H	[CH2]C(=C)C1C=CC(SC)C=C1 + hydrogen atom, [H]	88.8
C-S	C=C(C)C1C=CC([S])C=C1 + methyl radical, [CH3]	75.6
C-H	C=C(C)C1C=C[C](SC)C=C1 + hydrogen atom, [H]	75.0
C-C	C=[C]C + CSC1C=C[CH]C=C1	73.0
C-H	C=C(C)[C]1C=CC(SC)C=C1 + hydrogen atom, [H]	69.0
C-S	C=C(C)C1C=C[CH]C=C1 + C[S]	50.9

### O=[N+]([O-])C1CCCCC1C1CC1

bond	radicals formed	bond dissociation enthalpy (kcal/mol)
C-H	O=[N+]([O-])C1CCCCC1C1[CH]C1 + hydrogen atom, [H]	109.0
C-H	O=[N+]([O-])C1CCCCC1[C]1CC1 + hydrogen atom, [H]	106.7
C-H	O=[N+]([O-])C1[CH]CCCC1C1CC1 + hydrogen atom, [H]	100.7
C-C	O=[N+]([O-])C1[CH]CCCC1 + [CH]1CC1	99.8
C-H	O=[N+]([O-])C1CCC[CH]C1C1CC1 + hydrogen atom, [H]	99.4
C-H	O=[N+]([O-])C1CC[CH]CC1C1CC1 + hydrogen atom, [H]	99.4
C-H	O=[N+]([O-])C1C[CH]CCC1C1CC1 + hydrogen atom, [H]	99.3
C-H	O=[N+]([O-])C1CCCC[C]1C1CC1 + hydrogen atom, [H]	96.6
C-H	O=[N+]([O-])[C]1CCCCC1C1CC1 + hydrogen atom, [H]	95.9
C-N	O=[N+][O-] + [CH]1CCCCC1C1CC1	64.4

### CS(=O)(=O)c1cccnc1C(F)(F)F

bond	radicals formed	bond dissociation enthalpy (kcal/mol)
C-F	CS(=O)(=O)c1cccnc1[C](F)F + fluorine atom, [F]	116.7
C-H	CS(=O)(=O)c1[c]ccnc1C(F)(F)F + hydrogen atom, [H]	114.6
C-H	CS(=O)(=O)c1c[c]cnc1C(F)(F)F + hydrogen atom, [H]	114.3
C-H	CS(=O)(=O)c1cc[c]nc1C(F)(F)F + hydrogen atom, [H]	108.6
C-H	[CH2]S(=O)(=O)c1cccnc1C(F)(F)F + hydrogen atom, [H]	104.1
C-C	CS(=O)(=O)c1[c]nccc1 + F[C](F)F	98.1
C-S	C[S](=O)=O + FC(F)(F)c1[c]cccn1	75.8
C-S	methyl radical, [CH3] + O=[S](=O)c1cccnc1C(F)(F)F	72.0

### Oc1cnoc1

bond	radicals formed	bond dissociation enthalpy (kcal/mol)
C-H	Oc1[c]onc1 + hydrogen atom, [H]	119.4
C-H	Oc1[c]noc1 + hydrogen atom, [H]	117.2
C-O	hydroxyl radical, [OH] + [c]1cnoc1	112.4
O-H	[O]c1cnoc1 + hydrogen atom, [H]	82.7